**Conformers, computed (gas phase, atoms numbered as in the SMILES, hydrogens last, from a machine-learned potential, ±0.004 eV)**

C=C[C@H](O/C=C/c1ccc(OC)cc1)[C@@H]1CO1:

conformer	shape	ΔE (eV)
1	C1-C2-C3-O4 3°; C2-C3-O4-C5 170°; C3-O4-C5-C6 174°; C5-C6-C7-C8 21°; C9-C10-O11-C12 -1°	0.000
2	C1-C2-C3-O4 -126°; C2-C3-O4-C5 163°; C3-O4-C5-C6 4°; C5-C6-C7-C8 -161°; C9-C10-O11-C12 0°	0.013
3	C1-C2-C3-O4 -127°; C2-C3-O4-C5 173°; C3-O4-C5-C6 178°; C5-C6-C7-C8 -163°; C9-C10-O11-C12 0°	0.015
4	C1-C2-C3-O4 -5°; C2-C3-O4-C5 153°; C3-O4-C5-C6 4°; C5-C6-C7-C8 26°; C9-C10-O11-C12 179°	0.036
5	C1-C2-C3-O4 -4°; C2-C3-O4-C5 154°; C3-O4-C5-C6 4°; C5-C6-C7-C8 -151°; C9-C10-O11-C12 -180°	0.039

C=C[C@H](O/C=C\c1ccc(OC)cc1)[C@H]1CO1:

conformer	shape	ΔE (eV)
1	C1-C2-C3-O4 -4°; C2-C3-O4-C5 161°; C3-O4-C5-C6 157°; C5-C6-C7-C8 -173°; C9-C10-O11-C12 -179°	0.000
2	C1-C2-C3-O4 -4°; C2-C3-O4-C5 159°; C3-O4-C5-C6 159°; C5-C6-C7-C8 1°; C9-C10-O11-C12 178°	0.001
3	C1-C2-C3-O4 -128°; C2-C3-O4-C5 68°; C3-O4-C5-C6 173°; C5-C6-C7-C8 -18°; C9-C10-O11-C12 -180°	0.020
4	C1-C2-C3-O4 135°; C2-C3-O4-C5 159°; C3-O4-C5-C6 159°; C5-C6-C7-C8 -176°; C9-C10-O11-C12 0°	0.029
5	C1-C2-C3-O4 6°; C2-C3-O4-C5 78°; C3-O4-C5-C6 171°; C5-C6-C7-C8 159°; C9-C10-O11-C12 -1°	0.029

NC(=O)c1ccc(-c2ccc(C(F)(F)F)cc2)o1:

conformer	shape	ΔE (eV)
1	H19-N1-C2-O3 0°; N1-C2-C4-C5 -180°; C6-C7-C8-C9 180°; C10-C11-C12-F13 -151°	0.000
2	H19-N1-C2-O3 -10°; N1-C2-C4-C5 10°; C6-C7-C8-C9 -3°; C10-C11-C12-F13 -154°	0.116